Electron affinities of radicals (calculated, isolated molecules, 298.15 K, from a machine-learned potential, ±2 kJ/mol)

radical: anion; electron affinity (kJ/mol)
N#C[C]1CCCCCCN1: N#C[C-]1CCCCCCN1; 80.6
CN(C)[C](N)C(=O)OCF: CN(C)[C-](N)C(=O)OCF; 118.7
N#CC1CCCCCC[N]1: N#CC1CCCCCC[N-]1; 141.5
CN(C)C([NH])C(=O)OCF: CN(C)C([NH-])C(=O)OCF; 164.9
[O]CCS(=O)(=O)NCC1CC1: O=S(=O)(CC[O-])NCC1CC1; 222.3
CC1=C[N]c2cc(Cc3ccccc3)ccc21: Cc1c[n-]c2cc(Cc3ccccc3)ccc12; 228.4
O=S(=O)([CH]CO)NCC1CC1: O=S(=O)([CH-]CO)NCC1CC1; 230.4
[CH2]S(=O)(=O)c1ccc2cccc(SC)c2c1: [CH2-]S(=O)(=O)c1ccc2cccc(SC)c2c1; 242.1
[C]#CCCSCC#C: [C-]#CCCSCC#C; 309.0
CC#CNC(=S)[N]OC(F)(F)F: CC#CNC(=S)[N-]OC(F)(F)F; 315.7
O=S(=O)(CCO)[N]CC1CC1: O=S(=O)(CCO)[N-]CC1CC1; 320.8
[C]#CCSCCC#C: [C-]#CCSCCC#C; 324.8
CC#C[N]C(=S)NOC(F)(F)F: CC#C[N-]C(=S)NOC(F)(F)F; 330.8